## Reaction enthalpies from bond strengths (computed, isolated molecules, 298.15 K, bond dissociation enthalpies in kJ/mol, ±2 kJ/mol)

C#Cc1ccc(CO)cn1 + F -> C#Cc1ccc(F)cn1 + CO: ΔH 61.7 kJ/mol
  broken: C-C in C#Cc1ccc(CO)cn1 418.6, F-H in F 570.3
  formed: C-F in C#Cc1ccc(F)cn1 525.6, C-H in CO 401.6

C#Cc1ccc(Cc2ccccc2)nc1 + ClCl -> C#Cc1ccc(Cl)nc1 + ClCc1ccccc1: ΔH -78.9 kJ/mol
  broken: C-C in C#Cc1ccc(Cc2ccccc2)nc1 368.0, Cl-Cl in ClCl 242.0
  formed: C-Cl in C#Cc1ccc(Cl)nc1 389.3, C-Cl in ClCc1ccccc1 299.6